Relaxed molecules: computed positions (Å); atoms in no particular order

atom x y z
N1 0.128 -0.752 0.429
S2 -1.459 1.290 -0.060
H3 0.631 -1.586 0.149
O4 -0.013 -2.277 2.398
H5 0.050 0.251 3.879
F6 -0.419 -0.052 -3.966
C7 -0.268 0.701 -2.855
S8 -0.584 -0.986 1.994
C9 -0.407 0.089 -0.492
N10 0.010 -0.159 -1.770
F11 0.781 1.523 -3.100
C12 0.372 0.266 2.839
H13 0.747 -0.828 -1.927
H14 -1.154 1.294 -2.661
H15 1.421 -0.009 2.755
H16 0.163 1.231 2.384

Bonds of each atom but hydrogen, with their lengths:
N1: H3 1.013, S8 1.735, C9 1.357
S2: C9 1.654
O4: S8 1.468
F6: C7 1.351
C7: F6 1.351, N10 1.412, F11 1.355, H14 1.084
S8: N1 1.735, O4 1.468, C12 1.788
C9: N1 1.357, S2 1.654, N10 1.367
N10: C7 1.412, C9 1.367, H13 1.008
F11: C7 1.355
C12: H5 1.089, S8 1.788, H15 1.088, H16 1.087

Double bonds: S2=C9, O4=S8

SMILES: C[S@](=O)NC(=S)NC(F)F

Atoms in the order of the SMILES: C12, S8, O4, N1, C9, S2, N10, C7, F11, F6

atom x y z
C1 -1.022 0.479 -0.584
H2 -3.063 0.120 -1.155
S3 1.651 0.310 -1.107
F4 -2.402 -1.311 0.095
C5 0.243 -0.251 -0.120
O6 -2.364 2.111 0.636
O7 1.224 -0.275 2.124
C8 -1.431 1.352 0.595
H9 3.106 -0.589 0.591
C10 -2.155 -0.447 -0.963
H11 -0.627 1.537 2.528
H12 2.722 -1.800 -0.660
C13 2.957 -0.755 -0.471
H14 0.153 -1.334 -0.183
H15 3.857 -0.485 -1.020
N16 -0.545 1.104 1.622
H17 -0.827 1.138 -1.433
H18 -1.891 -1.050 -1.830
C19 0.411 0.146 1.340

Bonds of each atom but hydrogen, with their lengths:
C1: C5 1.532, C8 1.523, C10 1.512, H17 1.092
S3: C5 1.809, C13 1.801
F4: C10 1.388
C5: C1 1.532, S3 1.809, H14 1.089, C19 1.522
O6: C8 1.203
O7: C19 1.205
C8: C1 1.523, O6 1.203, N16 1.379
C10: C1 1.512, H2 1.088, F4 1.388, H18 1.089
C13: S3 1.801, H9 1.085, H12 1.088, H15 1.088
N16: C8 1.379, H11 1.007, C19 1.382
C19: C5 1.522, O7 1.205, N16 1.382

Double bonds: O6=C8, O7=C19

SMILES: CS[C@H]1C(=O)NC(=O)[C@@H]1CF

Atoms in the order of the SMILES: C13, S3, C5, C19, O7, N16, C8, O6, C1, C10, F4